# Conformers, calculated (isolated molecules, atoms numbered as in the SMILES, hydrogens last, ±0.004 eV)

## Cn1c(F)nc2c(C(=O)C/C=C\Cl)nnc(C(=O)S)c21

conformer: shape | relative energy (eV)
1: C6-C7-C8-O9 -28°; C7-C8-C10-C11 -178°; C8-C10-C11-C12 153°; N15-C16-C17-O18 -169°; C16-C17-S19-H28 -3° | 0.000
2: C6-C7-C8-O9 27°; C7-C8-C10-C11 177°; C8-C10-C11-C12 -143°; N15-C16-C17-O18 -172°; C16-C17-S19-H28 -3° | 0.003
3: C6-C7-C8-O9 18°; C7-C8-C10-C11 -180°; C8-C10-C11-C12 166°; N15-C16-C17-O18 -173°; C16-C17-S19-H28 -2° | 0.005
4: C6-C7-C8-O9 22°; C7-C8-C10-C11 177°; C8-C10-C11-C12 -144°; N15-C16-C17-O18 -179°; C16-C17-S19-H28 180° | 0.008
5: C6-C7-C8-O9 -26°; C7-C8-C10-C11 -178°; C8-C10-C11-C12 141°; N15-C16-C17-O18 -179°; C16-C17-S19-H28 180° | 0.009

## C#Cc1ccc(CN[C@H]2CCNCN2)cc1C(N)=O

1: C5-C6-C7-N8 -44°; C6-C7-N8-C9 173°; C7-N8-C9-C10 64°; C15-C16-C17-N18 170°; C16-C17-N18-H36 7°; N8 on C9 equatorial | 0.000
2: C5-C6-C7-N8 -89°; C6-C7-N8-C9 -58°; C7-N8-C9-C10 177°; C15-C16-C17-N18 160°; C16-C17-N18-H36 175°; N8 on C9 axial | 0.008
3: C5-C6-C7-N8 49°; C6-C7-N8-C9 76°; C7-N8-C9-C10 149°; C15-C16-C17-N18 -173°; C16-C17-N18-H36 -5°; N8 on C9 equatorial | 0.068
4: C5-C6-C7-N8 -126°; C6-C7-N8-C9 68°; C7-N8-C9-C10 63°; C15-C16-C17-N18 -42°; C16-C17-N18-H36 -19°; N8 on C9 equatorial | 0.128

## C=CO[C@H](/C=C/c1ccc([N+](=O)[O-])cc1)CCO

1: C1-C2-O3-C4 7°; C2-O3-C4-C5 -80°; O3-C4-C5-C6 -8°; C5-C6-C7-C8 -164°; C9-C10-N11-O12 0° | 0.000
2: C1-C2-O3-C4 8°; C2-O3-C4-C5 -81°; O3-C4-C5-C6 -7°; C5-C6-C7-C8 -163°; C9-C10-N11-O12 -1° | 0.008
3: C1-C2-O3-C4 171°; C2-O3-C4-C5 -75°; O3-C4-C5-C6 -8°; C5-C6-C7-C8 -165°; C9-C10-N11-O12 180° | 0.019
4: C1-C2-O3-C4 0°; C2-O3-C4-C5 -76°; O3-C4-C5-C6 136°; C5-C6-C7-C8 -12°; C9-C10-N11-O12 0° | 0.034
5: C1-C2-O3-C4 165°; C2-O3-C4-C5 -72°; O3-C4-C5-C6 126°; C5-C6-C7-C8 -161°; C9-C10-N11-O12 -180° | 0.038

## C=C(/C=C/Cl)COC

1: C1-C2-C3-C4 177°; C1-C2-C6-O7 -125°; C2-C6-O7-C8 65° | 0.000
2: C1-C2-C3-C4 -180°; C1-C2-C6-O7 0°; C2-C6-O7-C8 -180° | 0.034
3: C1-C2-C3-C4 178°; C1-C2-C6-O7 -119°; C2-C6-O7-C8 180° | 0.042
4: C1-C2-C3-C4 178°; C1-C2-C6-O7 9°; C2-C6-O7-C8 83° | 0.060
5: C1-C2-C3-C4 -37°; C1-C2-C6-O7 130°; C2-C6-O7-C8 -67° | 0.111

## O=C(O)C#CCC1CCC1

1: O1-C2-O3-H11 0°; C5-C6-C7-C8 53° | 0.000
2: O1-C2-O3-H11 0°; C5-C6-C7-C8 68° | 0.007
3: O1-C2-O3-H11 0°; C5-C6-C7-C8 -68° | 0.007
4: O1-C2-O3-H11 0°; C5-C6-C7-C8 -51° | 0.034
5: O1-C2-O3-H11 0°; C5-C6-C7-C8 170° | 0.035

## CS(=O)(=O)OC/C=C/CCO

1: C1-S2-O5-C6 157°; S2-O5-C6-C7 69°; O5-C6-C7-C8 -109°; C7-C8-C9-C10 -98°; C8-C9-C10-O11 68°; hydrogen bond O11-H···O3 2.00 Å | 0.000
2: C1-S2-O5-C6 158°; S2-O5-C6-C7 73°; O5-C6-C7-C8 -101°; C7-C8-C9-C10 -85°; C8-C9-C10-O11 -56°; hydrogen bond O11-H···O3 2.06 Å | 0.079
3: C1-S2-O5-C6 144°; S2-O5-C6-C7 76°; O5-C6-C7-C8 16°; C7-C8-C9-C10 106°; C8-C9-C10-O11 58°; hydrogen bond O11-H···O4 2.11 Å | 0.112
4: C1-S2-O5-C6 176°; S2-O5-C6-C7 -177°; O5-C6-C7-C8 -118°; C7-C8-C9-C10 -106°; C8-C9-C10-O11 65° | 0.147
5: C1-S2-O5-C6 -177°; S2-O5-C6-C7 -180°; O5-C6-C7-C8 -2°; C7-C8-C9-C10 -109°; C8-C9-C10-O11 64° | 0.177